Reaction thermochemistry, computed (isolated molecules, 298.15 K, from a machine-learned potential, ±0.04 eV):

reaction	ΔH (eV)
N#Cc1cc(S)cc(Cc2ccccc2)c1 + methane (C) → Cc1cc(S)cc(C#N)c1 + toluene (Cc1ccccc1)	0.112
N#Cc1cc(S)cc(Cc2ccccc2)c1 + chlorine (ClCl) → N#Cc1cc(S)cc(Cc2ccc(Cl)cc2)c1 + hydrogen chloride (Cl)	-1.263
N#Cc1cc(S)cc(Cc2ccccc2)c1 + water (O) → NC(=O)c1cc(S)cc(Cc2ccccc2)c1	-0.793
N#Cc1cc(S)cc(Cc2ccccc2)c1 + nitric acid (O[N+](=O)[O-]) → N#Cc1cc(S)cc(Cc2cccc([N+](=O)[O-])c2)c1 + water (O)	-1.303
NC(=O)c1cc(CO)cc(C(F)(F)F)c1 + methane (C) → methanol (CO) + Cc1cc(C(N)=O)cc(C(F)(F)F)c1	0.185
NC(=O)c1cc(CO)cc(C(F)(F)F)c1 + nitric acid (O[N+](=O)[O-]) → NC(=O)c1cc(CO)cc(C(F)(F)F)c1[N+](=O)[O-] + water (O)	-0.826
NC(=O)c1cc(CO)cc(C(F)(F)F)c1 + chlorine (ClCl) → NC(=O)c1cc(CO)cc(C(F)(F)F)c1Cl + hydrogen chloride (Cl)	-0.995
NC(=O)c1cc(CO)cc(C(F)(F)F)c1 + chlorine (ClCl) → NC(=O)c1cc(C(O)Cl)cc(C(F)(F)F)c1 + hydrogen chloride (Cl)	-1.399
NC(=O)c1cc(Cl)cc([N+](=O)[O-])c1 + methane (C) → Cc1cc(Cl)cc([N+](=O)[O-])c1 + formamide (NC=O)	0.280
NC(=O)c1cc(Cl)cc([N+](=O)[O-])c1 + chlorine (ClCl) → NC(=O)c1cc(Cl)cc([N+](=O)[O-])c1Cl + hydrogen chloride (Cl)	-0.808
NC(=O)c1cc(Cl)cc([N+](=O)[O-])c1 + water (O) → ammonia (N) + O=C(O)c1cc(Cl)cc([N+](=O)[O-])c1	0.031
NC(=O)c1cc(Cl)cc([N+](=O)[O-])c1 + nitric acid (O[N+](=O)[O-]) → NC(=O)c1cc([N+](=O)[O-])cc(Cl)c1[N+](=O)[O-] + water (O)	-0.812